**Isomers, calculated (isolated molecules, 298.15 K)**

C5H9NOS (±0.008 eV):

isomer: relative enthalpy (eV)
C1C[C@H]2SCN[C@H]2O1: 0.000
C1C[C@H]2SCN[C@@H]2O1: 0.606

C18H22N2O (±0.013 eV):

c1ccc2c(OC[C@]34CCCC[C@H]3CCN4)nccc2c1: 0.000
c1ccc2c(OC[C@]34CCCC[C@@H]3CCN4)nccc2c1: 0.175

C10H11NO2 (±0.01 eV):

COCC(=O)/C=C/c1ccncc1: 0.000
COCC(=O)/C=C\c1ccncc1: 0.198

C6H8OS (±0.008 eV):

C=C(/C=C/S)[C@H]1CO1: 0.000
C=C(/C=C\S)[C@H]1CO1: 0.061

C5H7NO3 (±0.008 eV):

O=C/C(C[C@H]1CO1)=N/O: 0.000
O=C/C(C[C@H]1CO1)=N\O: 0.172

C14H20O (±0.03 eV):

CC(C)C(=O)c1cccc(C(C)(C)C)c1: 0.000
CC(=O)CCc1cccc(C(C)(C)C)c1: 0.021
CC(=O)C[C@H](c1ccccc1)C(C)(C)C: 0.127
CC(=O)CCCCCCc1ccccc1: 0.216
CC[C@@H]1CC[C@@H](Oc2ccccc2)CC1: 0.299
CO[C@@H]1CC[C@H](c2ccc(C)cc2)CC1: 0.423
CC(C)[C@H]1CC[C@@H](Oc2ccccc2)C1: 0.443
CC(C)(C)c1cccc(/C=C/CCO)c1: 0.726
CO[C@H](CC1CCCC1)c1ccccc1: 0.756
c1ccc(OC2CCCCCCC2)cc1: 0.790
CC(C)(C)[C@H]1CC[C@@H]1Oc1ccccc1: 1.116
COc1ccc(CCCC2CCC2)cc1: 1.521

C9H16OS (±0.009 eV):

CC(C)[C@H]1C[C@@H](S)CCC1=O: 0.000
CC(C)[C@H]1C[C@H](S)CCC1=O: 0.022

C3H4BrNO2 (±0.007 eV):

O=[N+]([O-])/C=C/CBr: 0.000
O=[N+]([O-])/C=C\CBr: 0.093